Bond dissociation enthalpies, calculated (gas phase, 298.15 K, ±0.03 eV):

NC(=O)CNC(=O)c1cccc(C=O)c1:

bond	radicals formed	bond dissociation enthalpy (eV)
C-H	NC(=O)CNC(=O)c1cc[c]c(C=O)c1 + [H]	4.931
N-H	[NH]C(=O)CNC(=O)c1cccc(C=O)c1 + [H]	4.930
C-H	NC(=O)CNC(=O)c1c[c]cc(C=O)c1 + [H]	4.917
C-H	NC(=O)CNC(=O)c1[c]c(C=O)ccc1 + [H]	4.864
C-H	NC(=O)CNC(=O)c1[c]ccc(C=O)c1 + [H]	4.831
N-H	NC(=O)C[N]C(=O)c1cccc(C=O)c1 + [H]	4.658
C-C	NC(=O)CN[C]=O + O=Cc1c[c]ccc1	4.436
C-N	[NH2] + O=[C]CNC(=O)c1cccc(C=O)c1	4.422
C-C	NC(=O)CNC(=O)c1c[c]ccc1 + [CH]=O	4.292
C-N	[NH]CC(N)=O + O=[C]c1cccc(C=O)c1	4.181
C-N	[CH2]C(N)=O + [NH]C(=O)c1cccc(C=O)c1	4.038
C-H	NC(=O)CNC(=O)c1cccc([C]=O)c1 + [H]	3.964
C-H	NC(=O)[CH]NC(=O)c1cccc(C=O)c1 + [H]	3.678
C-C	N[C]=O + [CH2]NC(=O)c1cccc(C=O)c1	3.543

FC(F)CC#COc1ccccc1:

bond	radicals formed	bond dissociation enthalpy (eV)
C-F	[F] + F[CH]CC#COc1ccccc1	5.288
C-C	[CH2]C(F)F + [C]#COc1ccccc1	5.145
C-H	FC(F)CC#COc1[c]cccc1 + [H]	4.994
C-H	FC(F)CC#COc1cc[c]cc1 + [H]	4.932
C-H	FC(F)CC#COc1c[c]ccc1 + [H]	4.900
C-H	F[C](F)CC#COc1ccccc1 + [H]	4.454
C-O	[C]#CCC(F)F + [O]c1ccccc1	4.037
C-H	FC(F)[CH]C#COc1ccccc1 + [H]	3.941
C-C	F[CH]F + [CH2]C#COc1ccccc1	3.637
C-O	[O]C#CCC(F)F + [c]1ccccc1	2.911